Heats of reaction, calculated (gas phase, 298.15 K, from a machine-learned potential, ±3 kJ/mol):

reaction                                                                                        heat of reaction (kJ/mol)  Gibbs energy of reaction (kJ/mol)  log10 K
COC(Cl)C(CC=O)SC + Cl (hydrogen chloride) → COCC(CC=O)SC + ClCl (chlorine)                      141                        138                                -24.1
CSC(CC=O)COCCl + Cl (hydrogen chloride) → COCC(CC=O)SC + ClCl (chlorine)                        133                        129                                -22.6
C=O (formaldehyde) + CCC(COC)SC → COCC(CC=O)SC + C (methane)                                    -44                        -37                                6.5
CN=CCC(COC)SC + O (water) → COCC(CC=O)SC + CN (methylamine)                                     23                         17                                 -2.9
COCC(Cl)(CC=O)[Si](C)(C)C + Cl (hydrogen chloride) → COCC(CC=O)[Si](C)(C)C + ClCl (chlorine)    124                        120                                -21.0
C=O (formaldehyde) + CCC(COC)[Si](C)(C)C → COCC(CC=O)[Si](C)(C)C + C (methane)                  -52                        -46                                8.1
COCC(CCO)[Si](C)(C)C → COCC(CC=O)[Si](C)(C)C + [H][H] (hydrogen)                                66                         27                                 -4.8
COCC(CC(O)C#N)[Si](C)(C)C → COCC(CC=O)[Si](C)(C)C + C#N (hydrogen cyanide)                      52                         -1                                 0.1
COCCC(CC(O)C#N)c1ccc(OC)cc1 → COCCC(CC=O)c1ccc(OC)cc1 + C#N (hydrogen cyanide)                  63                         10                                 -1.8
COCCC(CC=O)c1ccc(OC)cc1Cl + Cl (hydrogen chloride) → COCCC(CC=O)c1ccc(OC)cc1 + ClCl (chlorine)  117                        113                                -19.7
COCCC(CC(O)O)c1ccc(OC)cc1 → COCCC(CC=O)c1ccc(OC)cc1 + O (water)                                 25                         -22                                3.9
COCCC(CC=NO)c1ccc(OC)cc1 + O (water) → COCCC(CC=O)c1ccc(OC)cc1 + NO (hydroxylamine)             54                         46                                 -8.0
COc1ccc(C(CCC(C)=O)CC(O)OC)cc1 → COc1ccc(C(CC=O)CCC(C)=O)cc1 + CO (methanol)                    38                         -15                                2.7
COc1ccc(C(CCC(C)=O)CC(O)C#N)cc1 → COc1ccc(C(CC=O)CCC(C)=O)cc1 + C#N (hydrogen cyanide)          53                         10                                 -1.7
COc1ccc(C(CC=O)CCC(C)=NO)cc1 + O (water) → COc1ccc(C(CC=O)CCC(C)=O)cc1 + NO (hydroxylamine)     40                         32                                 -5.7
CN=CCC(CCC(C)=O)c1ccc(OC)cc1 + O (water) → COc1ccc(C(CC=O)CCC(C)=O)cc1 + CN (methylamine)       20                         16                                 -2.8